Isomers of C14H16FNS, calculated (isolated molecules, 298.15 K, from a machine-learned potential, ±0.03 eV):

isomer: relative enthalpy (eV)
- F[C@H]1CC[C@@H](CCc2cccc3ncsc23)C1: 0.000
- C/C=C(/C#N)c1ccc(SC)c(C(C)C)c1F: 1.131